# Computed electron affinities of radicals (gas phase, 298.15 K, ±2 kJ/mol)

radical: anion | electron affinity (kJ/mol)
- O=C[CH]PC1CC1: O=C[CH-]PC1CC1 | 215.4
- [O]PCC=O: O=CCP[O-] | 226.6
- O=C(O)[CH]PCOc1ccccc1: O=C(O)[CH-]PCOc1ccccc1 | 235.3
- O=C[CH]PO: O=C[CH-]PO | 244.8
- O=C(O)[CH]PCOC(F)(F)F: O=C(O)[CH-]PCOC(F)(F)F | 252.1
- O=C(O)[CH]P[N+](=O)[O-]: O=C(O)[CH-]P[N+](=O)[O-] | 316.3
- [O]C(=O)CPCOc1ccccc1: O=C([O-])CPCOc1ccccc1 | 373.0
- [O]C(=O)CPCOC(F)(F)F: O=C([O-])CPCOC(F)(F)F | 377.9